Heart cut from silver chloride, Ag15Cl15, calculated

Root-mean-square spreads of the atoms along three axes (Å): as cut 3.3 × 3.0 × 1.3, relaxed 3.1 × 2.1 × 1.9

Energy released: 10.1 eV, ±2%

---

Pyramid cut from germanium, Ge52H48, heated, 1.5 ps at each temperature

{"temperature (K)": "300", "bonds left from before heating": "100%", "pieces": "1", "outcome": "holds its shape"}
{"temperature (K)": "700", "bonds left from before heating": "100%", "pieces": "1", "outcome": "holds its shape"}
{"temperature (K)": "1100", "bonds left from before heating": "100%", "pieces": "1", "outcome": "holds its shape"}
{"temperature (K)": "1600", "bonds left from before heating": "100%", "pieces": "1", "outcome": "holds its shape"}
{"temperature (K)": "2200", "bonds left from before heating": "98%", "pieces": "1", "outcome": "holds its shape"}

---

Pyramid cut from gold, Au60, heated, 1.5 ps at each temperature

| temperature (K) | bonds left from before heating | pieces | outcome |
| --- | --- | --- | --- |
| 300 | 99% | 1 | bends but holds |
| 700 | 98% | 1 | bends but holds |
| 1100 | 89% | 1 | bends but holds |
| 1600 | 75% | 1 | rearranges |
| 2200 | 64% | 1 | loses its order and draws into a ball |

Relaxed (Å):
Au -6.66 -3.21 2.51
Au -5.90 -1.09 4.04
Au -4.54 3.70 1.80
Au -4.44 -4.52 1.66
Au -4.62 -3.57 4.26
Au -4.47 -1.75 1.81
Au -4.52 -1.83 6.35
Au -4.56 0.74 5.37
Au -4.55 0.91 2.56
Au -2.81 2.34 6.67
Au -3.71 3.07 4.22
Au -2.08 4.75 2.69
Au -2.16 -5.76 0.96
Au -2.29 -4.79 3.47
Au -2.08 -3.04 1.23
Au -2.52 -3.78 5.97
Au -2.29 -1.86 3.95
Au -2.54 -2.33 8.25
Au -2.19 -0.40 1.55
Au -2.27 -0.32 6.50
Au -1.79 0.95 4.10
Au -2.32 2.25 1.60
Au -1.20 3.77 5.10
Au 0.11 -4.62 1.90
Au -0.05 -3.71 4.62
Au 0.13 -1.80 2.40
Au -0.23 -3.43 7.37
Au 0.10 -0.89 5.08
Au -0.06 -0.74 8.00
Au 0.07 1.00 2.00
Au -0.14 1.55 6.52
Au 0.56 4.97 3.47
Au -0.04 3.63 1.18
Au 2.49 -5.77 1.16
Au 2.21 -4.87 3.69
Au 2.35 -3.04 1.39
Au 2.10 -4.19 6.29
Au 2.45 -1.99 4.10
Au 2.10 -2.29 8.24
Au 2.45 -0.36 1.74
Au 2.30 -0.00 6.65
Au 1.90 1.05 4.09
Au 2.37 2.34 1.55
Au 1.39 3.52 5.61
Au 4.78 -4.27 1.45
Au 4.52 -4.66 5.17
Au 4.66 -1.64 0.90
Au 4.05 -2.27 6.40
Au 4.55 -0.10 4.92
Au 4.71 1.06 0.86
Au 3.73 2.29 5.79
Au 3.21 4.09 3.73
Au 2.26 5.07 1.35
Au 4.39 -6.42 3.07
Au 6.59 -4.88 3.43
Au 6.98 -2.69 1.88
Au 5.85 -2.41 4.36
Au 6.21 -0.25 2.74
Au 5.04 2.10 3.41
Au 4.67 3.78 1.31

---

Skateboard cut from magnesium oxide, Mg17O17

Root-mean-square spreads of the atoms along three axes (Å): as cut 3.9 × 3.1 × 1.6, relaxed 3.5 × 2.2 × 1.8

Energy released: 32.6 eV, ±2%

As cut (Å):
O (-6.26, -2.08, 2.09); Mg (-6.23, 0.01, 2.06); Mg (-4.15, -6.24, -2.10); O (-4.12, -6.27, -0.01); O (-4.14, -4.16, -2.09); Mg (-4.18, -4.15, -0.02); O (-4.16, -2.06, -0.03); Mg (-4.15, -2.08, 2.11); Mg (-4.12, 0.01, -0.02); O (-4.18, 0.00, 2.07); Mg (-4.17, 2.10, -2.12); O (-4.15, 2.11, -0.01); O (-4.15, 4.13, -2.06); Mg (-4.16, 4.17, 0.03); O (-2.07, -2.07, 2.06); Mg (-2.09, 0.01, 2.09); Mg (-0.03, -2.09, 2.09); O (0.01, -0.01, 2.06); O (2.09, -4.16, 0.00); O (2.08, -2.09, 2.08); Mg (2.09, -0.01, 2.09); Mg (2.07, 2.09, -0.01); Mg (4.15, -6.25, -2.07); O (4.17, -6.22, -0.03); O (4.14, -4.15, -2.09); Mg (4.16, -4.19, -0.05); O (4.16, -2.05, -0.04); Mg (4.15, -2.09, 2.11); Mg (4.17, -0.01, 0.02); O (4.17, 0.01, 2.08); Mg (4.19, 2.06, -2.08); O (4.13, 2.09, 0.00); O (4.17, 4.18, -2.09); Mg (4.15, 4.13, -0.02)

Relaxed (Å):
O (-4.75, -2.02, 2.74); Mg (-4.58, -0.26, 2.63); Mg (-4.21, -3.53, -4.25); O (-4.07, -4.52, -2.76); O (-4.01, -1.82, -3.57); Mg (-3.84, -2.88, -1.84); O (-3.57, -1.96, -0.25); Mg (-3.33, -2.51, 1.58); Mg (-3.47, -0.08, -0.23); O (-3.23, 0.52, 1.60); Mg (-3.89, 0.03, -3.57); O (-3.60, 0.95, -1.77); O (-3.93, 1.68, -4.49); Mg (-3.67, 2.43, -2.88); O (-1.56, -2.07, 2.14); Mg (-1.54, -0.18, 2.21); Mg (0.23, -2.48, 2.50); O (0.19, 0.40, 2.68); O (1.74, -1.97, 1.41); O (1.21, -2.19, 4.15); Mg (1.22, -0.30, 4.16); Mg (1.77, -0.03, 1.63); Mg (3.60, -3.63, -1.88); O (3.31, -4.50, -0.35); O (3.69, -1.86, -1.40); Mg (3.35, -2.78, 0.51); O (4.45, -2.09, 2.01); Mg (2.88, -2.12, 3.15); Mg (4.34, -0.24, 2.07); O (2.93, -0.06, 3.33); Mg (3.63, -0.04, -1.39); O (3.37, 0.73, 0.64); O (3.65, 1.73, -2.03); Mg (3.46, 2.32, -0.35)

---

Snake cut from lithium fluoride, Li12F12, heated, 1.5 ps at each temperature

| temperature (K) | bonds left from before heating | pieces | outcome |
| --- | --- | --- | --- |
| 300 | 92% | 1 | bends but holds |
| 700 | 92% | 1 | bends but holds |
| 1100 | 75% | 1 | rearranges |
| 1600 | 47% | 1 | loses its order |
| 2200 | 31% | 1 | loses its order |

---

Spider cut from silver chloride, Ag28Cl28

Root-mean-square spreads of the atoms along three axes (Å): as cut 5.7 × 4.8 × 2.0, relaxed 4.2 × 3.1 × 2.2

Energy released: 37.0 eV, ±2%